# Calculated proton affinities of CC(=O)CC=CC(=O)CS(C)(=O)=O (isolated molecules, 298.15 K, from a machine-learned potential, ±2 kJ/mol)

ion formed: atom | proton affinity (kJ/mol)
CC(=[OH+])CC=CC(=O)CS(C)(=O)=O: O | 885.0
CC(=O)CC=CC(=[OH+])CS(C)(=O)=O: O | 868.2